# Bond strengths (computed, gas phase, 298.15 K, machine-learned potential, ±2 kJ/mol)

## CC(=O)Oc1cccc(C2CC2)c1

| bond | radicals formed | bond dissociation enthalpy (kJ/mol) |
| --- | --- | --- |
| C-H | CC(=O)Oc1[c]ccc(C2CC2)c1 + [H] | 478.4 |
| C-C | CC(=O)Oc1c[c]ccc1 + [CH]1CC1 | 473.1 |
| C-H | CC(=O)Oc1cc[c]c(C2CC2)c1 + [H] | 472.8 |
| C-H | CC(=O)Oc1c[c]cc(C2CC2)c1 + [H] | 472.0 |
| C-H | CC(=O)Oc1[c]c(C2CC2)ccc1 + [H] | 471.5 |
| C-H | CC(=O)Oc1cccc(C2[CH]C2)c1 + [H] | 452.8 |
| C-O | CC([O])=O + [c]1cccc(C2CC2)c1 | 418.6 |
| C-H | [CH2]C(=O)Oc1cccc(C2CC2)c1 + [H] | 411.9 |
| C-H | CC(=O)Oc1cccc([C]2CC2)c1 + [H] | 410.0 |
| C-C | [CH3] + O=[C]Oc1cccc(C2CC2)c1 | 395.9 |
| C-O | C[C]=O + [O]c1cccc(C2CC2)c1 | 318.3 |

## CC(=O)Oc1cccc(Cc2ccccc2)c1

| bond | radicals formed | bond dissociation enthalpy (kJ/mol) |
| --- | --- | --- |
| C-H | CC(=O)Oc1[c]ccc(Cc2ccccc2)c1 + [H] | 478.5 |
| C-H | CC(=O)Oc1cc[c]c(Cc2ccccc2)c1 + [H] | 474.9 |
| C-H | CC(=O)Oc1[c]c(Cc2ccccc2)ccc1 + [H] | 474.1 |
| C-H | CC(=O)Oc1cccc(Cc2cc[c]cc2)c1 + [H] | 472.2 |
| C-H | CC(=O)Oc1c[c]cc(Cc2ccccc2)c1 + [H] | 471.8 |
| C-H | CC(=O)Oc1cccc(Cc2[c]cccc2)c1 + [H] | 471.1 |
| C-H | CC(=O)Oc1cccc(Cc2c[c]ccc2)c1 + [H] | 470.1 |
| C-O | CC([O])=O + [c]1cccc(Cc2ccccc2)c1 | 419.1 |
| C-H | [CH2]C(=O)Oc1cccc(Cc2ccccc2)c1 + [H] | 413.3 |
| C-C | [CH3] + O=[C]Oc1cccc(Cc2ccccc2)c1 | 389.3 |
| C-C | CC(=O)Oc1c[c]ccc1 + [CH2]c1ccccc1 | 381.6 |
| C-C | [CH2]c1cccc(OC(C)=O)c1 + [c]1ccccc1 | 380.4 |
| C-H | CC(=O)Oc1cccc([CH]c2ccccc2)c1 + [H] | 349.3 |
| C-O | C[C]=O + [O]c1cccc(Cc2ccccc2)c1 | 317.6 |

## CC(=O)Oc1cccc(F)c1

| bond | radicals formed | bond dissociation enthalpy (kJ/mol) |
| --- | --- | --- |
| C-F | CC(=O)Oc1c[c]ccc1 + [F] | 528.1 |
| C-H | CC(=O)Oc1cc[c]c(F)c1 + [H] | 484.8 |
| C-H | CC(=O)Oc1[c]c(F)ccc1 + [H] | 483.8 |
| C-H | CC(=O)Oc1[c]ccc(F)c1 + [H] | 478.5 |
| C-H | CC(=O)Oc1c[c]cc(F)c1 + [H] | 474.0 |
| C-O | CC([O])=O + Fc1c[c]ccc1 | 416.5 |
| C-H | [CH2]C(=O)Oc1cccc(F)c1 + [H] | 412.2 |
| C-C | [CH3] + O=[C]Oc1cccc(F)c1 | 390.3 |
| C-O | C[C]=O + [O]c1cccc(F)c1 | 319.5 |

## CC(=O)Oc1cccc(N)c1

| bond | radicals formed | bond dissociation enthalpy (kJ/mol) |
| --- | --- | --- |
| C-H | CC(=O)Oc1[c]ccc(N)c1 + [H] | 480.8 |
| C-H | CC(=O)Oc1cc[c]c(N)c1 + [H] | 476.4 |
| C-H | CC(=O)Oc1[c]c(N)ccc1 + [H] | 476.4 |
| C-H | CC(=O)Oc1c[c]cc(N)c1 + [H] | 472.1 |
| C-N | CC(=O)Oc1c[c]ccc1 + [NH2] | 437.3 |
| C-O | CC([O])=O + Nc1c[c]ccc1 | 418.1 |
| C-H | [CH2]C(=O)Oc1cccc(N)c1 + [H] | 412.2 |
| C-C | [CH3] + Nc1cccc(O[C]=O)c1 | 391.1 |
| N-H | CC(=O)Oc1cccc([NH])c1 + [H] | 382.3 |
| C-O | C[C]=O + Nc1cccc([O])c1 | 316.0 |

## CC(=O)Oc1cccc(S)c1

| bond | radicals formed | bond dissociation enthalpy (kJ/mol) |
| --- | --- | --- |
| C-H | CC(=O)Oc1[c]ccc(S)c1 + [H] | 478.2 |
| C-H | CC(=O)Oc1cc[c]c(S)c1 + [H] | 475.3 |
| C-H | CC(=O)Oc1[c]c(S)ccc1 + [H] | 473.3 |
| C-H | CC(=O)Oc1c[c]cc(S)c1 + [H] | 472.3 |
| C-O | CC([O])=O + Sc1c[c]ccc1 | 416.9 |
| C-H | [CH2]C(=O)Oc1cccc(S)c1 + [H] | 412.5 |
| C-C | [CH3] + O=[C]Oc1cccc(S)c1 | 389.7 |
| C-S | CC(=O)Oc1c[c]ccc1 + [SH] | 366.9 |
| S-H | CC(=O)Oc1cccc([S])c1 + [H] | 337.2 |
| C-O | C[C]=O + [O]c1cccc(S)c1 | 318.3 |

## CC(=O)Oc1cccc([N+](=O)[O-])c1

| bond | radicals formed | bond dissociation enthalpy (kJ/mol) |
| --- | --- | --- |
| C-H | CC(=O)Oc1[c]c([N+](=O)[O-])ccc1 + [H] | 487.3 |
| C-H | CC(=O)Oc1cc[c]c([N+](=O)[O-])c1 + [H] | 486.2 |
| C-H | CC(=O)Oc1[c]ccc([N+](=O)[O-])c1 + [H] | 477.1 |
| C-H | CC(=O)Oc1c[c]cc([N+](=O)[O-])c1 + [H] | 476.9 |
| C-O | CC([O])=O + O=[N+]([O-])c1c[c]ccc1 | 418.5 |
| C-H | [CH2]C(=O)Oc1cccc([N+](=O)[O-])c1 + [H] | 412.4 |
| C-C | [CH3] + O=[C]Oc1cccc([N+](=O)[O-])c1 | 395.0 |
| C-O | C[C]=O + [O]c1cccc([N+](=O)[O-])c1 | 327.9 |
| C-N | CC(=O)Oc1c[c]ccc1 + O=[N+][O-] | 305.9 |

## CC(=O)c1cccc(C#N)c1

| bond | radicals formed | bond dissociation enthalpy (kJ/mol) |
| --- | --- | --- |
| C-C | CC(=O)c1c[c]ccc1 + [C]#N | 556.2 |
| C-H | CC(=O)c1cc[c]c(C#N)c1 + [H] | 480.0 |
| C-H | CC(=O)c1[c]c(C#N)ccc1 + [H] | 475.5 |
| C-H | CC(=O)c1c[c]cc(C#N)c1 + [H] | 474.7 |
| C-H | CC(=O)c1[c]ccc(C#N)c1 + [H] | 471.3 |
| C-C | C[C]=O + N#Cc1c[c]ccc1 | 408.7 |
| C-H | [CH2]C(=O)c1cccc(C#N)c1 + [H] | 404.4 |
| C-C | [CH3] + N#Cc1cccc([C]=O)c1 | 359.9 |

## CC(=O)c1cccc(C(C)(C)C)c1

| bond | radicals formed | bond dissociation enthalpy (kJ/mol) |
| --- | --- | --- |
| C-H | CC(=O)c1c[c]cc(C(C)(C)C)c1 + [H] | 471.0 |
| C-H | CC(=O)c1[c]ccc(C(C)(C)C)c1 + [H] | 469.0 |
| C-H | CC(=O)c1cc[c]c(C(C)(C)C)c1 + [H] | 466.3 |
| C-H | CC(=O)c1[c]c(C(C)(C)C)ccc1 + [H] | 462.7 |
| C-H | [CH2]C(C)(C)c1cccc(C(C)=O)c1 + [H] | 426.9 |
| C-C | CC(=O)c1c[c]ccc1 + C[C](C)C | 413.2 |
| C-C | C[C]=O + CC(C)(C)c1c[c]ccc1 | 409.8 |
| C-H | [CH2]C(=O)c1cccc(C(C)(C)C)c1 + [H] | 405.4 |
| C-C | [CH3] + CC(C)(C)c1cccc([C]=O)c1 | 355.2 |
| C-C | C[C](C)c1cccc(C(C)=O)c1 + [CH3] | 318.3 |